# Conformers, calculated (gas phase, atoms numbered as in the SMILES, hydrogens last, ±0.004 eV)

## N#C[C@@H](O)/C=C\C(=O)O

conformer,shape,energy above the lowest (eV)
1,C2-C3-O4-H11 -164°; C2-C3-C5-C6 169°; C5-C6-C7-O8 11°; C6-C7-O9-H14 -180°; hydrogen bond O4-H···O8 1.98 Å,0.000
2,C2-C3-O4-H11 61°; C2-C3-C5-C6 -68°; C5-C6-C7-O8 -15°; C6-C7-O9-H14 -180°; hydrogen bond O4-H···O8 1.84 Å,0.002
3,C2-C3-O4-H11 -60°; C2-C3-C5-C6 79°; C5-C6-C7-O8 -2°; C6-C7-O9-H14 179°,0.050
4,C2-C3-O4-H11 -60°; C2-C3-C5-C6 79°; C5-C6-C7-O8 179°; C6-C7-O9-H14 -178°,0.127
5,C2-C3-O4-H11 -168°; C2-C3-C5-C6 161°; C5-C6-C7-O8 -165°; C6-C7-O9-H14 -180°,0.144

## NCOC(=O)n1nc(Cl)nc1F

conformer,shape,energy above the lowest (eV)
1,H13-N1-C2-O3 62°; N1-C2-O3-C4 -180°; C2-O3-C4-O5 0°; O3-C4-N6-N7 1°,0.000
2,H13-N1-C2-O3 63°; N1-C2-O3-C4 -180°; C2-O3-C4-O5 1°; O3-C4-N6-N7 -180°,0.043
3,H13-N1-C2-O3 120°; N1-C2-O3-C4 71°; C2-O3-C4-O5 3°; O3-C4-N6-N7 0°,0.066
4,H13-N1-C2-O3 -103°; N1-C2-O3-C4 70°; C2-O3-C4-O5 5°; O3-C4-N6-N7 -177°,0.094
5,H13-N1-C2-O3 -110°; N1-C2-O3-C4 -175°; C2-O3-C4-O5 1°; O3-C4-N6-N7 4°,0.160

## O=C/C=C\C=N/C(F)(F)F

conformer,shape,energy above the lowest (eV)
1,O1-C2-C3-C4 -180°; C3-C4-C5-N6 180°; C5-N6-C7-F8 60°,0.000
2,O1-C2-C3-C4 -180°; C3-C4-C5-N6 86°; C5-N6-C7-F8 168°,0.141

## O=C/C=C\C=N\C(F)(F)F

conformer,shape,energy above the lowest (eV)
1,O1-C2-C3-C4 -3°; C3-C4-C5-N6 -180°; C5-N6-C7-F8 120°,0.000
2,O1-C2-C3-C4 180°; C3-C4-C5-N6 -180°; C5-N6-C7-F8 179°,0.034
3,O1-C2-C3-C4 180°; C3-C4-C5-N6 -4°; C5-N6-C7-F8 1°,0.095

## C=Cc1cnc(S)c(N(C)CNC[C@@H]2CCSC2)n1

conformer,shape,energy above the lowest (eV)
1,C1-C2-C3-C4 179°; N5-C6-S7-H24 2°; C6-C8-N9-C10 -160°; C8-N9-C11-N12 -147°; N9-C11-N12-C13 -165°,0.000
2,C1-C2-C3-C4 180°; N5-C6-S7-H24 164°; C6-C8-N9-C10 -67°; C8-N9-C11-N12 78°; N9-C11-N12-C13 170°,0.014
3,C1-C2-C3-C4 -16°; N5-C6-S7-H24 -1°; C6-C8-N9-C10 -73°; C8-N9-C11-N12 -57°; N9-C11-N12-C13 -52°,0.030
4,C1-C2-C3-C4 -12°; N5-C6-S7-H24 166°; C6-C8-N9-C10 -67°; C8-N9-C11-N12 77°; N9-C11-N12-C13 169°,0.049
5,C1-C2-C3-C4 -179°; N5-C6-S7-H24 168°; C6-C8-N9-C10 -76°; C8-N9-C11-N12 -163°; N9-C11-N12-C13 64°,0.058

## Cc1ccc2c(C(C)C)c[nH]c2c1

conformer,shape,energy above the lowest (eV)
1,C5-C6-C7-C8 63°,0.000
2,C5-C6-C7-C8 118°,0.038